**Electron affinities of radicals (calculated, isolated molecules, 298.15 K, machine-learned potential, ±2 kJ/mol)**

radical	anion	electron affinity (kJ/mol)
CSC=CC[N]C(C)=O	CSC=CC[N-]C(C)=O	275.1
[CH2]C(=O)NCC=CSC	[CH2-]C(=O)NCC=CSC	159.4
CSCC=CC([O])=O	CSCC=CC(=O)[O-]	351.5